**Conformers of O=[N+]([O-])O[C@@H]1C[C@@H](C(F)(F)F)CO1 (calculated, isolated molecules, atoms numbered as in the SMILES, hydrogens last, machine-learned potential, ±0.1 kcal/mol)**

conformer: shape | relative energy (kcal/mol)
- 1: O1-N2-O4-C5 13°; N2-O4-C5-C6 -173°; C6-C7-C8-F9 -61° | 0.00
- 2: O1-N2-O4-C5 178°; N2-O4-C5-C6 -80°; C6-C7-C8-F9 59° | 1.79
- 3: O1-N2-O4-C5 -3°; N2-O4-C5-C6 58°; C6-C7-C8-F9 179° | 2.77

19
O=[N+]([O-])O[C@@H]1C[C@@H](C(F)(F)F)CO1 conformer 1, 0.00 kcal/mol
O 0.5946 -3.5834 0.0919
N 1.1977 -2.8572 0.8350
O 1.7911 -3.1066 1.8429
O 1.2667 -1.4806 0.4947
C 0.3380 -1.1010 -0.5443
C 0.6917 0.3384 -0.8641
C -0.0968 1.1146 0.1992
C -0.7409 2.3535 -0.3613
F 0.1729 3.1994 -0.8503
F -1.5939 2.0739 -1.3542
F -1.4311 3.0086 0.5796
C -1.1359 0.0991 0.7123
O -0.9591 -1.0859 -0.0711
H 0.4037 -1.8075 -1.3628
H 0.3202 0.5635 -1.8614
H 1.7595 0.5273 -0.8300
H 0.5528 1.4429 1.0072
H -2.1618 0.4273 0.5728
H -0.9693 -0.1262 1.7638

19
O=[N+]([O-])O[C@@H]1C[C@@H](C(F)(F)F)CO1 conformer 2, 1.79 kcal/mol
O 2.1113 -3.1239 -1.2974
N 2.1558 -2.0000 -0.8882
O 2.9877 -1.4729 -0.1858
O 1.0782 -1.2191 -1.3054
C 1.0979 0.1549 -0.7825
C 0.5925 0.1763 0.6442
C -0.9257 0.0929 0.4436
C -1.6822 0.9507 1.4212
F -1.3417 2.2420 1.3279
F -3.0018 0.8745 1.2105
F -1.4545 0.5705 2.6825
C -1.1365 0.5483 -1.0126
O 0.1694 0.8279 -1.5353
H 2.0841 0.5705 -0.9498
H 0.8741 1.1288 1.0905
H 0.9960 -0.6265 1.2524
H -1.2830 -0.9244 0.5844
H -1.7176 1.4625 -1.0933
H -1.6042 -0.2331 -1.6070

19
O=[N+]([O-])O[C@@H]1C[C@@H](C(F)(F)F)CO1 conformer 3, 2.77 kcal/mol
O -0.4722 -1.4359 1.7743
N -0.9921 -0.6693 2.5526
O -1.4782 -0.8963 3.6208
O -1.0626 0.6775 2.1957
C -0.4296 1.0627 0.9403
C -0.9521 0.3472 -0.3016
C 0.2407 -0.4640 -0.8218
C 0.5620 -0.1235 -2.2532
F 1.6105 -0.8260 -2.6968
F -0.4692 -0.3893 -3.0633
F 0.8613 1.1740 -2.4077
C 1.4024 -0.1107 0.1172
O 0.9399 0.9376 0.9742
H -0.6880 2.1185 0.9653
H -1.2604 1.0975 -1.0265
H -1.8115 -0.2761 -0.0786
H 0.0355 -1.5305 -0.7939
H 2.2692 0.2737 -0.4148
H 1.6945 -0.9670 0.7177